# Bond strengths, computed (isolated molecules, 298.15 K, from a machine-learned potential, ±0.5 kcal/mol)

## NCc1ncccc1S

| bond | radicals formed | bond dissociation enthalpy (kcal/mol) |
| --- | --- | --- |
| C-H | NCc1nc[c]cc1S + hydrogen atom ([H]) | 113.2 |
| C-H | NCc1ncc[c]c1S + hydrogen atom ([H]) | 112.8 |
| C-H | NCc1n[c]ccc1S + hydrogen atom ([H]) | 107.9 |
| N-H | [NH]Cc1ncccc1S + hydrogen atom ([H]) | 101.6 |
| C-C | [CH2]N + Sc1[c]nccc1 | 93.7 |
| C-S | NCc1[c]cccn1 + sulfanyl radical ([SH]) | 89.4 |
| S-H | NCc1ncccc1[S] + hydrogen atom ([H]) | 82.6 |
| C-H | N[CH]c1ncccc1S + hydrogen atom ([H]) | 77.3 |
| C-N | amino radical ([NH2]) + [CH2]c1ncccc1S | 76.1 |

## CN1CCC(C(F)F)C1

| bond | radicals formed | bond dissociation enthalpy (kcal/mol) |
| --- | --- | --- |
| C-F | CN1CCC([CH]F)C1 + fluorine atom ([F]) | 122.2 |
| C-H | CN1CCC([C](F)F)C1 + hydrogen atom ([H]) | 102.3 |
| C-H | CN1CC[C](C(F)F)C1 + hydrogen atom ([H]) | 99.3 |
| C-H | CN1C[CH]C(C(F)F)C1 + hydrogen atom ([H]) | 98.5 |
| C-C | CN1C[CH]CC1 + F[CH]F | 94.7 |
| C-H | [CH2]N1CCC(C(F)F)C1 + hydrogen atom ([H]) | 93.6 |
| C-H | CN1[CH]CC(C(F)F)C1 + hydrogen atom ([H]) | 91.6 |
| C-H | CN1[CH]C(C(F)F)CC1 + hydrogen atom ([H]) | 91.1 |
| C-N | methyl radical ([CH3]) + FC(F)C1CC[N]C1 | 78.8 |

## Nc1ccc(C=O)[nH]1

| bond | radicals formed | bond dissociation enthalpy (kcal/mol) |
| --- | --- | --- |
| C-H | Nc1[c]cc(C=O)[nH]1 + hydrogen atom ([H]) | 120.0 |
| C-H | Nc1c[c]c(C=O)[nH]1 + hydrogen atom ([H]) | 119.5 |
| C-C | Nc1cc[c][nH]1 + formyl radical ([CH]=O) | 112.3 |
| C-N | amino radical ([NH2]) + O=Cc1cc[c][nH]1 | 109.9 |
| C-H | Nc1ccc([C]=O)[nH]1 + hydrogen atom ([H]) | 92.1 |
| N-H | NC1=CC=C(C=O)[N]1 + hydrogen atom ([H]) | 82.5 |
| N-H | [NH]c1ccc(C=O)[nH]1 + hydrogen atom ([H]) | 80.7 |

## NC1CCNC1

| bond | radicals formed | bond dissociation enthalpy (kcal/mol) |
| --- | --- | --- |
| N-H | [NH]C1CCNC1 + hydrogen atom ([H]) | 99.2 |
| C-H | NC1[CH]CNC1 + hydrogen atom ([H]) | 98.1 |
| N-H | NC1CC[N]C1 + hydrogen atom ([H]) | 91.4 |
| C-H | N[C]1CCNC1 + hydrogen atom ([H]) | 91.3 |
| C-H | NC1[CH]NCC1 + hydrogen atom ([H]) | 91.1 |
| C-H | NC1C[CH]NC1 + hydrogen atom ([H]) | 90.8 |
| C-N | amino radical ([NH2]) + [CH]1CCNC1 | 84.3 |

## CSCOC(=O)NCN

| bond | radicals formed | bond dissociation enthalpy (kcal/mol) |
| --- | --- | --- |
| N-H | CSCOC(=O)[N]CN + hydrogen atom ([H]) | 108.7 |
| N-H | CSCOC(=O)NC[NH] + hydrogen atom ([H]) | 101.9 |
| C-N | CSCO[C]=O + [NH]CN | 101.3 |
| C-O | CSC[O] + NCN[C]=O | 96.0 |
| C-H | [CH2]SCOC(=O)NCN + hydrogen atom ([H]) | 95.0 |
| C-H | CS[CH]OC(=O)NCN + hydrogen atom ([H]) | 93.8 |
| C-N | CSCOC([NH])=O + [CH2]N | 92.2 |
| C-H | CSCOC(=O)N[CH]N + hydrogen atom ([H]) | 91.8 |
| C-N | [CH2]NC(=O)OCSC + amino radical ([NH2]) | 82.7 |
| C-O | [CH2]SC + NCNC([O])=O | 80.7 |
| C-S | methyl radical ([CH3]) + NCNC(=O)OC[S] | 72.6 |
| C-S | C[S] + [CH2]OC(=O)NCN | 71.2 |

## N#CCC(O)CC#N

| bond | radicals formed | bond dissociation enthalpy (kcal/mol) |
| --- | --- | --- |
| C-C | [C]#N + [CH2]C(O)CC#N | 120.8 |
| O-H | N#CCC([O])CC#N + hydrogen atom ([H]) | 109.3 |
| C-O | N#CC[CH]CC#N + hydroxyl radical ([OH]) | 98.0 |
| C-H | N#CC[C](O)CC#N + hydrogen atom ([H]) | 96.3 |
| C-H | N#C[CH]C(O)CC#N + hydrogen atom ([H]) | 96.0 |
| C-C | [CH2]C#N + N#CC[CH]O | 80.7 |

## Oc1cc(F)ccn1

| bond | radicals formed | bond dissociation enthalpy (kcal/mol) |
| --- | --- | --- |
| C-F | Oc1c[c]ccn1 + fluorine atom ([F]) | 126.7 |
| C-H | Oc1[c]c(F)ccn1 + hydrogen atom ([H]) | 117.5 |
| C-H | Oc1cc(F)[c]cn1 + hydrogen atom ([H]) | 117.2 |
| C-O | hydroxyl radical ([OH]) + Fc1c[c]ncc1 | 115.5 |
| C-H | Oc1cc(F)c[c]n1 + hydrogen atom ([H]) | 109.0 |
| O-H | [O]c1cc(F)ccn1 + hydrogen atom ([H]) | 98.6 |

## O=C=CCCCl

| bond | radicals formed | bond dissociation enthalpy (kcal/mol) |
| --- | --- | --- |
| C-H | O=C=[C]CCCl + hydrogen atom ([H]) | 101.5 |
| C-H | O=C=CC[CH]Cl + hydrogen atom ([H]) | 98.2 |
| C-C | [CH]=C=O + [CH2]CCl | 91.7 |
| C-H | O=C=C[CH]CCl + hydrogen atom ([H]) | 88.0 |
| C-Cl | [CH2]CC=C=O + chlorine atom ([Cl]) | 85.2 |
| C-C | [CH2]C=C=O + [CH2]Cl | 77.3 |